Calculated electron affinities of radicals (isolated molecules, 298.15 K, ±0.4 kcal/mol)

radical: anion, electron affinity (kcal/mol)
[S]c1cc(Br)on1: [S-]c1cc(Br)on1, 70.4
[S]c1cc(Cl)no1: [S-]c1cc(Cl)no1, 73.0